## Proton affinities (calculated, isolated molecules, 298.15 K, ±0.02 eV)

### CC(=O)C(O)=CC(=O)CC(C)(C)C

ion formed: atom, proton affinity (eV)
- CC(=O)C(O)=CC(=[OH+])CC(C)(C)C: O, 9.083

### CC(=O)C(O)=CC(=O)CCC(=O)O

- CC(=O)C(O)=CC(=[OH+])CCC(=O)O: O, 9.184
- CC(=[OH+])C(O)=CC(=O)CCC(=O)O: O, 8.761
- CC(=O)C(O)=CC(=O)CCC(=O)[OH2+]: O, 7.884

### CC(=O)C(O)=CC(=O)Cc1ccco1

- CC(=O)C(O)=CC(=[OH+])Cc1ccco1: O, 9.003

### CC(=O)C=C(N)O

- CC(=[OH+])C=C(N)O: O, 9.468
- CC(=O)C=C([NH3+])O: N, 8.607

### CC(=O)C=C(O)B(O)O

- CC(=[OH+])C=C(O)B(O)O: O, 9.044

### CC(=O)C=C(O)C#N

- CC(=O)C=C(O)C#[NH+]: N, 7.874

### CC(=O)C=C(O)C1CC1

- CC(=[OH+])C=C(O)C1CC1: O, 9.170

### CC(=O)C=C(O)C1CCC1

- CC(=[OH+])C=C(O)C1CCC1: O, 9.120

### CC(=O)C=C(O)CC#N

- CC(=[OH+])C=C(O)CC#N: O, 8.581
- CC(=O)C=C(O)CC#[NH+]: N, 8.115